**Enthalpies of homolysis of Cc1ncc(CO)s1, computed (isolated molecules, 298.15 K, from a machine-learned potential, ±1.9 kJ/mol)**

| bond | radicals formed | enthalpy of homolysis (kJ/mol) |
| --- | --- | --- |
| C-H | Cc1n[c]c(CO)s1 + [H] | 478 |
| O-H | Cc1ncc(C[O])s1 + [H] | 446 |
| C-C | Cc1nc[c]s1 + [CH2]O | 439 |
| C-C | [CH3] + OCc1cn[c]s1 | 436 |
| C-H | [CH2]c1ncc(CO)s1 + [H] | 372 |
| C-H | Cc1ncc([CH]O)s1 + [H] | 346 |
| C-O | [CH2]c1cnc(C)s1 + [OH] | 332 |